**Calculated conformers (gas phase, atoms numbered as in the SMILES, hydrogens last, from a machine-learned potential, ±0.4 kJ/mol)**

O=C(O[C@@H]1NCC[C@@H]2NCCC[C@@H]21)C1CSC1

conformer: shape | ΔE (kJ/mol)
- 1: O1-C2-O3-C4 1°; C2-O3-C4-N5 -73°; O1-C2-C14-C15 120°; O3 on C4 equatorial; N9 on C8 equatorial; C12 on C13 axial; C7 on C8 axial; C4 on C13 equatorial | 0.0
- 2: O1-C2-O3-C4 -1°; C2-O3-C4-N5 -153°; O1-C2-C14-C15 -11°; O3 on C4 equatorial; N9 on C8 equatorial; C12 on C13 axial; C7 on C8 axial; C4 on C13 equatorial | 6.6
- 3: O1-C2-O3-C4 -1°; C2-O3-C4-N5 -72°; O1-C2-C14-C15 -134° | 7.8
- 4: O1-C2-O3-C4 -1°; C2-O3-C4-N5 -152°; O1-C2-C14-C15 130°; O3 on C4 equatorial; N9 on C8 equatorial; C12 on C13 axial; C7 on C8 axial; C4 on C13 equatorial | 10.0
- 5: O1-C2-O3-C4 -1°; C2-O3-C4-N5 -141°; O1-C2-C14-C15 15° | 19.0

O=C(O[C@@H]1NCC[C@H]2NCCC[C@@H]21)C1CSC1

- 1: O1-C2-O3-C4 -1°; C2-O3-C4-N5 -134°; O1-C2-C14-C15 167°; O3 on C4 axial; N9 on C8 equatorial; C12 on C13 equatorial; C7 on C8 equatorial; C4 on C13 equatorial | 0.0
- 2: O1-C2-O3-C4 1°; C2-O3-C4-N5 -71°; O1-C2-C14-C15 -124° | 18.3
- 3: O1-C2-O3-C4 -2°; C2-O3-C4-N5 67°; O1-C2-C14-C15 122°; O3 on C4 axial; N9 on C8 equatorial; C12 on C13 equatorial; C7 on C8 equatorial; C4 on C13 equatorial | 22.2
- 4: O1-C2-O3-C4 -1°; C2-O3-C4-N5 -70°; O1-C2-C14-C15 90° | 22.3

O=C(O[C@@H]1NCC[C@H]2NCCC[C@H]21)C1CSC1

- 1: O1-C2-O3-C4 -1°; C2-O3-C4-N5 -152°; O1-C2-C14-C15 -126° | 0.0
- 2: O1-C2-O3-C4 -1°; C2-O3-C4-N5 -150°; O1-C2-C14-C15 13° | 0.4
- 3: O1-C2-O3-C4 -1°; C2-O3-C4-N5 -151°; O1-C2-C14-C15 7° | 1.9
- 4: O1-C2-O3-C4 -1°; C2-O3-C4-N5 -160°; O1-C2-C14-C15 -44° | 7.7
- 5: O1-C2-O3-C4 0°; C2-O3-C4-N5 -159°; O1-C2-C14-C15 159° | 9.9